Deprotonation enthalpies of N#CC1CCCC2CCN(C(=O)N(C=O)CB(O)O)C12, computed (gas phase, 298.15 K, from a machine-learned potential, ±0.7 kcal/mol)

ion formed: atom; deprotonation enthalpy (kcal/mol)
N#CC1CCCC2CCN(C(=O)N(C=O)CB([O-])O)C12: O; 345.1
N#C[C-]1CCCC2CCN(C(=O)N(C=O)CB(O)O)C12: C; 357.0